Molecules in contact (calculated, gas phase, best geometry found, against the relaxed molecules far apart, ±0.1 kcal/mol)

| pair | energy gained on contact (kcal/mol) | closest contact |
| --- | --- | --- |
| CONC(=O)O with C1CO1 | 8.5 | H···O 1.88 Å |
| C=CNC(N)=S with CC(N)=O | 15.0 | H···O 1.81 Å |
| CC#CCCN with CC=O | 4.0 | H···O 2.22 Å |
| COC/C=C/S with O=c1cc[nH]c(=O)[nH]1 | 9.8 | O···H 1.82 Å |
| O/C=C/[SiH3] with CNC(C)=O | 10.9 | H···O 1.74 Å |
| CC(C)/C=C/P with C=O | 3.4 | H···O 2.65 Å |